Isomers (computed, isolated molecules, 298.15 K)

C10H16O3 (±1 kJ/mol)

{"isomer": "CC(C)[C@H](O)[C@@H](O)Cc1ccco1", "relative_enthalpy_kj_per_mol": 0.0}
{"isomer": "CC(C)[C@H](O)[C@H](O)Cc1ccco1", "relative_enthalpy_kj_per_mol": 8.6}

C18H30N4O2 (±1.4 kJ/mol)

{"isomer": "CC(C)c1c(O)cccc1[C@H](NN)N[C@H]1CC[C@H](/C=N/O)[C@@H](C)C1", "relative_enthalpy_kj_per_mol": 0.0}
{"isomer": "CC(C)c1c(O)cccc1[C@H](NN)N[C@H]1CC[C@@H](/C=N\\O)[C@H](C)C1", "relative_enthalpy_kj_per_mol": 13.6}
{"isomer": "CC(C)c1c(O)cccc1[C@H](NN)N[C@H]1CC[C@H](/C=N\\O)[C@@H](C)C1", "relative_enthalpy_kj_per_mol": 15.0}
{"isomer": "CC(C)c1c(O)cccc1[C@H](NN)N[C@H]1CC[C@H](/C=N\\O)[C@H](C)C1", "relative_enthalpy_kj_per_mol": 19.3}

C8H16N2S (±0.9 kJ/mol)

{"isomer": "CC[C@H]1NC[C@H]2NCC[C@H]2S1", "relative_enthalpy_kj_per_mol": 0.0}
{"isomer": "CC[C@H]1NC[C@@H]2NCC[C@H]2S1", "relative_enthalpy_kj_per_mol": 6.6}
{"isomer": "CC[C@H]1NC[C@@H]2NCC[C@@H]2S1", "relative_enthalpy_kj_per_mol": 9.5}
{"isomer": "CC[C@H]1NC[C@H]2NCC[C@@H]2S1", "relative_enthalpy_kj_per_mol": 24.3}

C6H9NO2 (±0.8 kJ/mol)

{"isomer": "CC(=O)/C=C\\CC(N)=O", "relative_enthalpy_kj_per_mol": 0.0}
{"isomer": "CC(=O)/C=C/CC(N)=O", "relative_enthalpy_kj_per_mol": 6.3}

C7H10O4 (±0.9 kJ/mol)

{"isomer": "O=C[C@H](/C=C/CC(=O)O)CO", "relative_enthalpy_kj_per_mol": 0.0}
{"isomer": "O=C[C@H](/C=C\\CC(=O)O)CO", "relative_enthalpy_kj_per_mol": 3.1}

C7H12O3 (±1.9 kJ/mol)

{"isomer": "CC/C(O)=C/C(=O)CCO", "relative_enthalpy_kj_per_mol": 0.0}
{"isomer": "O=C(O)C[C@H]1CC[C@H]1CO", "relative_enthalpy_kj_per_mol": 20.6}
{"isomer": "CC/C=C/OCCC(=O)O", "relative_enthalpy_kj_per_mol": 29.0}
{"isomer": "CCC[C@H](C(=O)O)[C@H]1CO1", "relative_enthalpy_kj_per_mol": 56.3}
{"isomer": "C=C(C)[C@H](O)CC(=O)CO", "relative_enthalpy_kj_per_mol": 67.6}
{"isomer": "COCC[C@H](C=O)CC=O", "relative_enthalpy_kj_per_mol": 109.3}

C5H4N4O2 (±2 kJ/mol)

{"isomer": "NC(=O)C(=O)c1cnncn1", "relative_enthalpy_kj_per_mol": 0.0}
{"isomer": "COC(=O)c1nncn1C#N", "relative_enthalpy_kj_per_mol": 37.5}
{"isomer": "C#CCOC(=O)c1nnn[nH]1", "relative_enthalpy_kj_per_mol": 192.9}

C6H8F3NS (±0.9 kJ/mol)

{"isomer": "C=C[C@H](N/C=C\\S)C(F)(F)F", "relative_enthalpy_kj_per_mol": 0.0}
{"isomer": "C=C[C@H](N/C=C/S)C(F)(F)F", "relative_enthalpy_kj_per_mol": 11.3}